## Conformers (calculated, isolated molecules, atoms numbered as in the SMILES, hydrogens last, ±0.4 kJ/mol)

### CO[C@@H]1CC[C@H]2SCO[C@@]2(NC(=O)c2ccc3ccsc3c2)CC1

conformer: shape | energy above the lowest (kJ/mol)
- 1: C1-O2-C3-C4 -62°; O9-C10-N11-C12 179°; C10-N11-C12-O13 8°; N11-C12-C14-C15 -23° | 0.00
- 2: C1-O2-C3-C4 -156°; O9-C10-N11-C12 58°; C10-N11-C12-O13 9°; N11-C12-C14-C15 -22° | 0.76
- 3: C1-O2-C3-C4 -157°; O9-C10-N11-C12 58°; C10-N11-C12-O13 9°; N11-C12-C14-C15 157° | 1.17
- 4: C1-O2-C3-C4 -170°; O9-C10-N11-C12 -59°; C10-N11-C12-O13 -5°; N11-C12-C14-C15 -157° | 2.38
- 5: C1-O2-C3-C4 -69°; O9-C10-N11-C12 56°; C10-N11-C12-O13 17°; N11-C12-C14-C15 -153° | 3.18

### CCCC(=O)P(C)C

- 1: C1-C2-C3-C4 70°; C2-C3-C4-O5 17°; C3-C4-P6-C7 -49° | 0.00
- 2: C1-C2-C3-C4 178°; C2-C3-C4-O5 -12°; C3-C4-P6-C7 153° | 0.67
- 3: C1-C2-C3-C4 62°; C2-C3-C4-O5 -122°; C3-C4-P6-C7 53° | 1.94
- 4: C1-C2-C3-C4 -177°; C2-C3-C4-O5 69°; C3-C4-P6-C7 162° | 2.63
- 5: C1-C2-C3-C4 -180°; C2-C3-C4-O5 0°; C3-C4-P6-C7 130° | 10.72

### NC(=O)[C@@H](c1ccccc1)C(F)(F)F

- 1: H15-N1-C2-O3 167°; N1-C2-C4-C5 88°; C2-C4-C5-C6 -132°; C2-C4-C11-F12 54° | 0.00
- 2: H15-N1-C2-O3 -165°; N1-C2-C4-C5 152°; C2-C4-C5-C6 -122°; C2-C4-C11-F12 -178° | 1.59

### N#CCC#CCCC#N

- 1: C5-C6-C7-C8 180° | 0.00
- 2: C5-C6-C7-C8 -62° | 0.57